Computed conformers (gas phase, atoms numbered as in the SMILES, hydrogens last, ±0.4 kJ/mol)

**C#C[C@H](Cl)c1cccc([P@](C)[C@@H](F)C(=C)NC(C)=O)c1[Si](C)(C)C**

conformer: shape | relative energy (kJ/mol)
- 1: C2-C3-C5-C6 59°; C8-C9-P10-C11 35°; C9-P10-C12-F13 63°; P10-C12-C14-C15 -113°; C12-C14-N16-C17 28° | 0.00
- 2: C2-C3-C5-C6 55°; C8-C9-P10-C11 21°; C9-P10-C12-F13 54°; P10-C12-C14-C15 -120°; C12-C14-N16-C17 175° | 0.74
- 3: C2-C3-C5-C6 -94°; C8-C9-P10-C11 25°; C9-P10-C12-F13 -91°; P10-C12-C14-C15 94°; C12-C14-N16-C17 168° | 4.20
- 4: C2-C3-C5-C6 55°; C8-C9-P10-C11 23°; C9-P10-C12-F13 57°; P10-C12-C14-C15 -118°; C12-C14-N16-C17 137° | 10.33
- 5: C2-C3-C5-C6 92°; C8-C9-P10-C11 49°; C9-P10-C12-F13 157°; P10-C12-C14-C15 -108°; C12-C14-N16-C17 -160° | 11.38

**C#C[C@H](Cl)c1cccc([P@@](C)[C@@H](F)C(=C)NC(C)=O)c1[Si](C)(C)C**

- 1: C2-C3-C5-C6 11°; C8-C9-P10-C11 -53°; C9-P10-C12-F13 -69°; P10-C12-C14-C15 -118°; C12-C14-N16-C17 44° | 0.00
- 2: C2-C3-C5-C6 29°; C8-C9-P10-C11 -46°; C9-P10-C12-F13 69°; P10-C12-C14-C15 107°; C12-C14-N16-C17 170° | 1.52
- 3: C2-C3-C5-C6 54°; C8-C9-P10-C11 -7°; C9-P10-C12-F13 71°; P10-C12-C14-C15 117°; C12-C14-N16-C17 176° | 1.91
- 4: C2-C3-C5-C6 33°; C8-C9-P10-C11 -23°; C9-P10-C12-F13 -167°; P10-C12-C14-C15 -95°; C12-C14-N16-C17 24° | 4.43
- 5: C2-C3-C5-C6 15°; C8-C9-P10-C11 -63°; C9-P10-C12-F13 -75°; P10-C12-C14-C15 -130°; C12-C14-N16-C17 178° | 4.61

**NCCC[C@H](Br)c1ccco1**

- 1: H12-N1-C2-C3 -179°; N1-C2-C3-C4 -69°; C2-C3-C4-C5 71°; C3-C4-C5-Br6 180°; C4-C5-C7-C8 -133° | 0.00
- 2: H12-N1-C2-C3 178°; N1-C2-C3-C4 -179°; C2-C3-C4-C5 -179°; C3-C4-C5-Br6 -175°; C4-C5-C7-C8 -133° | 2.15
- 3: H12-N1-C2-C3 74°; N1-C2-C3-C4 -63°; C2-C3-C4-C5 -177°; C3-C4-C5-Br6 -176°; C4-C5-C7-C8 -134° | 2.23
- 4: H12-N1-C2-C3 -58°; N1-C2-C3-C4 180°; C2-C3-C4-C5 -180°; C3-C4-C5-Br6 -176°; C4-C5-C7-C8 -134° | 2.32
- 5: H12-N1-C2-C3 -61°; N1-C2-C3-C4 64°; C2-C3-C4-C5 180°; C3-C4-C5-Br6 -175°; C4-C5-C7-C8 -136° | 2.86

**C[Si](C)(C)[C@H](O)[C@H](O)Cc1ccccc1**

- 1: C1-Si2-C5-O6 46°; Si2-C5-O6-H26 179°; Si2-C5-C7-O8 -179°; C5-C7-O8-H28 -169°; C5-C7-C9-C10 174° | 0.00
- 2: C1-Si2-C5-O6 -155°; Si2-C5-O6-H26 41°; Si2-C5-C7-O8 -55°; C5-C7-O8-H28 -74°; C5-C7-C9-C10 64° | 5.18
- 3: C1-Si2-C5-O6 -73°; Si2-C5-O6-H26 -71°; Si2-C5-C7-O8 48°; C5-C7-O8-H28 175°; C5-C7-C9-C10 -180° | 5.88
- 4: C1-Si2-C5-O6 -51°; Si2-C5-O6-H26 162°; Si2-C5-C7-O8 64°; C5-C7-O8-H28 43°; C5-C7-C9-C10 -163°; hydrogen bond O8-H···O6 2.24 Å | 12.39

**C=C[C@H](C[C@@H](C=C)c1ccc(N)cc1)C(=C)C**

- 1: C1-C2-C3-C4 4°; C2-C3-C4-C5 176°; C3-C4-C5-C6 175°; C4-C5-C6-C7 -116°; C4-C5-C8-C9 121° | 0.00
- 2: C1-C2-C3-C4 -118°; C2-C3-C4-C5 177°; C3-C4-C5-C6 175°; C4-C5-C6-C7 4°; C4-C5-C8-C9 -64° | 0.66
- 3: C1-C2-C3-C4 -124°; C2-C3-C4-C5 66°; C3-C4-C5-C6 67°; C4-C5-C6-C7 -115°; C4-C5-C8-C9 136° | 6.04
- 4: C1-C2-C3-C4 14°; C2-C3-C4-C5 71°; C3-C4-C5-C6 66°; C4-C5-C6-C7 -115°; C4-C5-C8-C9 -62° | 6.61
- 5: C1-C2-C3-C4 8°; C2-C3-C4-C5 76°; C3-C4-C5-C6 74°; C4-C5-C6-C7 6°; C4-C5-C8-C9 -73° | 6.79